Reaction enthalpies from bond strengths, calculated (isolated molecules, 298.15 K, bond dissociation enthalpies in kJ/mol, ±2 kJ/mol)

C#CC1CCC(OC(C)=O)C1 + hydrogen chloride (Cl) -> CC(=O)OCl + ethynylcyclopentane (C#CC1CCCC1): ΔH 200 kJ/mol
  broken: O-C in C#CC1CCC(OC(C)=O)C1 368, Cl-H in hydrogen chloride (Cl) 431
  formed: O-Cl in CC(=O)OCl 197, C-H in ethynylcyclopentane (C#CC1CCCC1) 402